Calculated conformers (gas phase, atoms numbered as in the SMILES, hydrogens last, from a machine-learned potential, ±0.1 kcal/mol)

C=C[C@H](O)C(F)F:

| conformer | shape | ΔE (kcal/mol) |
| --- | --- | --- |
| 1 | C1-C2-C3-O4 0°; C2-C3-O4-H12 179°; C2-C3-C5-F6 -179° | 0.00 |
| 2 | C1-C2-C3-O4 -134°; C2-C3-O4-H12 -178°; C2-C3-C5-F6 -68° | 0.94 |
| 3 | C1-C2-C3-O4 -4°; C2-C3-O4-H12 -69°; C2-C3-C5-F6 -170° | 1.82 |
| 4 | C1-C2-C3-O4 122°; C2-C3-O4-H12 -55°; C2-C3-C5-F6 -59° | 2.41 |
| 5 | C1-C2-C3-O4 119°; C2-C3-O4-H12 -63°; C2-C3-C5-F6 71° | 2.82 |

CC(C)(B(O)O)c1csnn1:

| conformer | shape | ΔE (kcal/mol) |
| --- | --- | --- |
| 1 | C1-C2-B4-O5 95°; C2-B4-O5-H18 -176°; C2-B4-O6-H19 -5°; C1-C2-C7-C8 -112°; hydrogen bond O6-H···N11 1.98 Å | 0.00 |
| 2 | C1-C2-B4-O5 164°; C2-B4-O5-H18 -6°; C2-B4-O6-H19 4°; C1-C2-C7-C8 3°; hydrogen bond O5-H···N11 2.01 Å | 3.44 |
| 3 | C1-C2-B4-O5 -8°; C2-B4-O5-H18 -180°; C2-B4-O6-H19 -180°; C1-C2-C7-C8 110° | 6.83 |
| 4 | C1-C2-B4-O5 -132°; C2-B4-O5-H18 -179°; C2-B4-O6-H19 178°; C1-C2-C7-C8 -50° | 8.29 |

C[S@](=O)/C=C/[C@H]1C[C@H]1[SiH3]:

| conformer | shape | ΔE (kcal/mol) |
| --- | --- | --- |
| 1 | C1-S2-C4-C5 117°; C4-C5-C6-C7 147° | 0.00 |
| 2 | C1-S2-C4-C5 116°; C4-C5-C6-C7 6° | 0.73 |
| 3 | C1-S2-C4-C5 -117°; C4-C5-C6-C7 -148° | 3.53 |

C[S@](=O)/C=C\[C@H]1C[C@@H]1[SiH3]:

| conformer | shape | ΔE (kcal/mol) |
| --- | --- | --- |
| 1 | C1-S2-C4-C5 -118°; C4-C5-C6-C7 147° | 0.00 |
| 2 | C1-S2-C4-C5 119°; C4-C5-C6-C7 151° | 0.06 |
| 3 | C1-S2-C4-C5 -126°; C4-C5-C6-C7 -119° | 2.37 |
| 4 | C1-S2-C4-C5 -94°; C4-C5-C6-C7 -121° | 2.58 |
| 5 | C1-S2-C4-C5 -119°; C4-C5-C6-C7 -39° | 3.12 |

Cc1ccc(C[C@H](O)[C@H](O)S(C)(=O)=O)cc1:

| conformer | shape | ΔE (kcal/mol) |
| --- | --- | --- |
| 1 | C4-C5-C6-C7 -107°; C5-C6-C7-O8 -166°; C6-C7-O8-H25 -67°; C6-C7-C9-O10 178°; C7-C9-O10-H27 -32°; hydrogen bond O8-H···O13 2.01 Å; hydrogen bond O10-H···O8 2.11 Å | 0.00 |
| 2 | C4-C5-C6-C7 -106°; C5-C6-C7-O8 -169°; C6-C7-O8-H25 176°; C6-C7-C9-O10 -178°; C7-C9-O10-H27 -175°; hydrogen bond O10-H···O13 2.23 Å | 2.08 |
| 3 | C4-C5-C6-C7 104°; C5-C6-C7-O8 59°; C6-C7-O8-H25 -72°; C6-C7-C9-O10 65°; C7-C9-O10-H27 -60° | 2.20 |
| 4 | C4-C5-C6-C7 -82°; C5-C6-C7-O8 63°; C6-C7-O8-H25 -70°; C6-C7-C9-O10 -68°; C7-C9-O10-H27 -165°; hydrogen bond O10-H···O14 2.17 Å | 2.53 |
| 5 | C4-C5-C6-C7 -115°; C5-C6-C7-O8 -158°; C6-C7-O8-H25 178°; C6-C7-C9-O10 -43°; C7-C9-O10-H27 -55°; hydrogen bond O8-H···O13 2.04 Å | 2.80 |

OB(O)[C@H]1CCC[C@@H](S)C1:

| conformer | shape | ΔE (kcal/mol) |
| --- | --- | --- |
| 1 | H11-O1-B2-O3 179°; O1-B2-O3-H12 0°; O1-B2-C4-C5 2°; C7-C8-S9-H21 177°; B2 on C4 equatorial; S9 on C8 equatorial | 0.00 |
| 2 | H11-O1-B2-O3 0°; O1-B2-O3-H12 -179°; O1-B2-C4-C5 -81°; C7-C8-S9-H21 179°; B2 on C4 equatorial; S9 on C8 equatorial | 0.67 |
| 3 | H11-O1-B2-O3 -180°; O1-B2-O3-H12 179°; O1-B2-C4-C5 -129°; C7-C8-S9-H21 59°; B2 on C4 equatorial; S9 on C8 equatorial | 2.29 |
| 4 | H11-O1-B2-O3 0°; O1-B2-O3-H12 -1°; O1-B2-C4-C5 -50°; C7-C8-S9-H21 62°; B2 on C4 equatorial; S9 on C8 equatorial | 2.89 |
| 5 | H11-O1-B2-O3 1°; O1-B2-O3-H12 1°; O1-B2-C4-C5 -114°; C7-C8-S9-H21 -55°; B2 on C4 equatorial; S9 on C8 equatorial | 3.01 |